Computed positions (Å), relaxed molecules. Atoms in the order of the SMILES, hydrogens last

18
C5H8N2O3
C -1.894 3.037 -0.641
C -1.025 2.241 -0.892
C -0.018 1.213 -1.136
C -0.112 0.108 -0.086
O -1.397 -0.488 -0.071
C 0.855 -1.017 -0.400
N 0.789 -2.105 0.558
N 1.269 -1.822 1.827
O 0.820 -2.504 2.730
O 2.127 -0.963 1.924
H -2.642 3.764 -0.440
H -0.171 0.780 -2.127
H 0.979 1.656 -1.111
H 0.122 0.531 0.895
H -2.045 0.201 0.104
H 0.592 -1.453 -1.364
H 1.877 -0.655 -0.443
H -0.126 -2.521 0.672

Bonds of each atom but hydrogen, with their lengths:
C1: C2 1.205, H11 1.062
C2: C1 1.205, C3 1.460
C3: C2 1.460, C4 1.527, H12 1.092, H13 1.091
C4: C3 1.527, O5 1.417, C6 1.516, H14 1.094
O5: C4 1.417, H15 0.962
C6: C4 1.516, N7 1.451, H16 1.090, H17 1.085
N7: C6 1.451, N8 1.386, H18 1.012
N8: N7 1.386, O9 1.217, O10 1.218
O9: N8 1.217
O10: N8 1.218

Double bond: N8=O9
Triple bond: C1#C2

SMILES: C#CC[C@@H](O)CN[N+](=O)[O-]


25
C10H10N2O3
C -3.305 -0.992 -2.670
O -2.043 -1.671 -2.594
C -1.492 -1.679 -1.376
O -1.980 -1.152 -0.410
C -0.197 -2.454 -1.375
C 0.527 -2.269 -0.062
O 0.679 -3.156 0.740
N 1.077 -0.985 0.102
C 0.650 -0.281 1.073
C 1.195 1.050 1.361
C 2.227 1.607 0.607
C 2.690 2.868 0.948
N 2.202 3.593 1.964
C 1.215 3.050 2.676
C 0.680 1.793 2.419
H -3.615 -1.074 -3.705
H -3.188 0.049 -2.383
H -4.026 -1.467 -2.012
H 0.422 -2.116 -2.204
H -0.421 -3.510 -1.511
H -0.149 -0.638 1.723
H 2.651 1.058 -0.221
H 3.490 3.327 0.383
H 0.833 3.649 3.494
H -0.121 1.402 3.029

Bonds of each atom but hydrogen, with their lengths:
C1: O2 1.435, H16 1.084, H17 1.086, H18 1.086
O2: C1 1.435, C3 1.337
C3: O2 1.337, O4 1.204, C5 1.509
O4: C3 1.204
C5: C3 1.509, C6 1.511, H19 1.088, H20 1.088
C6: C5 1.511, O7 1.205, N8 1.406
O7: C6 1.205
N8: C6 1.406, C9 1.273
C9: N8 1.273, C10 1.467, H21 1.090
C10: C9 1.467, C11 1.394, C15 1.392
C11: C10 1.394, C12 1.386, H22 1.080
C12: C11 1.386, N13 1.340, H23 1.082
N13: C12 1.340, C14 1.333
C14: N13 1.333, C15 1.390, H24 1.083
C15: C10 1.392, C14 1.390, H25 1.080

Double bonds: C3=O4, C6=O7, N8=C9
Aromatic bonds: C10:C11, C10:C15, C11:C12, C12:N13, N13:C14, C14:C15

SMILES: COC(=O)CC(=O)/N=C/c1ccncc1


30
C14H15N
C 2.447 4.309 -0.657
C 1.011 4.038 -1.102
C 0.569 2.641 -0.761
C 0.619 1.617 -1.705
C 0.254 0.318 -1.376
C -0.176 -0.001 -0.086
C -0.565 -1.381 0.270
C -0.253 -1.920 1.520
C -0.614 -3.215 1.860
C -1.308 -4.019 0.955
N -1.619 -5.343 1.272
C -1.623 -3.491 -0.298
C -1.257 -2.195 -0.630
C -0.230 1.027 0.860
C 0.138 2.323 0.526
H 2.754 5.322 -0.913
H 3.134 3.610 -1.133
H 2.543 4.185 0.421
H 0.341 4.757 -0.627
H 0.927 4.191 -2.179
H 0.956 1.839 -2.710
H 0.322 -0.462 -2.122
H 0.301 -1.323 2.234
H -0.345 -3.612 2.831
H -1.705 -5.521 2.260
H -2.406 -5.715 0.766
H -2.164 -4.099 -1.012
H -1.533 -1.803 -1.599
H -0.587 0.812 1.858
H 0.075 3.104 1.275

Bonds of each atom but hydrogen, with their lengths:
C1: C2 1.528, H16 1.089, H17 1.090, H18 1.089
C2: C1 1.528, C3 1.504, H19 1.092, H20 1.091
C3: C2 1.504, C4 1.394, C15 1.394
C4: C3 1.394, C5 1.389, H21 1.083
C5: C4 1.389, C6 1.397, H22 1.081
C6: C5 1.397, C7 1.477, C14 1.398
C7: C6 1.477, C8 1.397, C13 1.397
C8: C7 1.397, C9 1.387, H23 1.083
C9: C8 1.387, C10 1.395, H24 1.083
C10: C9 1.395, N11 1.396, C12 1.396
N11: C10 1.396, H25 1.008, H26 1.007
C12: C10 1.396, C13 1.387, H27 1.083
C13: C7 1.397, C12 1.387, H28 1.081
C14: C6 1.398, C15 1.388, H29 1.082
C15: C3 1.394, C14 1.388, H30 1.084

Aromatic bonds: C3:C4, C3:C15, C4:C5, C5:C6, C6:C14, C7:C8, C7:C13, C8:C9, C9:C10, C10:C12, C12:C13, C14:C15

SMILES: CCc1ccc(-c2ccc(N)cc2)cc1


22
C8H10O4
C -0.016 -0.391 2.271
C 0.380 0.439 1.303
C 1.427 0.087 0.325
C 1.428 -0.979 -0.482
C 0.340 -2.005 -0.597
C -0.113 -2.130 -2.042
O 0.142 -3.073 -2.739
O -0.814 -1.090 -2.515
C -0.203 1.816 1.173
C -1.032 1.981 -0.074
O -1.366 1.102 -0.829
O -1.398 3.257 -0.258
H 0.430 -1.369 2.384
H -0.783 -0.103 2.978
H 2.254 0.786 0.245
H 2.270 -1.109 -1.152
H 0.704 -2.987 -0.298
H -0.507 -1.735 0.032
H -0.937 -0.410 -1.835
H 0.577 2.579 1.149
H -0.847 2.055 2.021
H -1.936 3.282 -1.060

Bonds of each atom but hydrogen, with their lengths:
C1: C2 1.335, H13 1.081, H14 1.082
C2: C1 1.335, C3 1.475, C9 1.501
C3: C2 1.475, C4 1.337, H15 1.086
C4: C3 1.337, C5 1.500, H16 1.084
C5: C4 1.500, C6 1.519, H17 1.089, H18 1.089
C6: C5 1.519, O7 1.200, O8 1.340
O7: C6 1.200
O8: C6 1.340, H19 0.969
C9: C2 1.501, C10 1.506, H20 1.091, H21 1.091
C10: C9 1.506, O11 1.206, O12 1.340
O11: C10 1.206
O12: C10 1.340, H22 0.966

Double bonds: C1=C2, C3=C4, C6=O7, C10=O11

SMILES: C=C(/C=C\CC(=O)O)CC(=O)O